## Geometry (computed, isolated molecules, Å, at the energy minimum)

### CC(C)[C@H](F)CC1CCC1, C9H17F

27
CC(C)[C@H](F)CC1CCC1
H 1.307 0.715 1.039
C -2.201 0.849 0.524
H 0.478 -2.752 -0.755
H 0.997 -1.623 -3.047
C 1.443 -2.354 -0.434
H 2.631 -0.581 -0.685
H -0.808 2.523 2.742
C -1.215 1.636 2.262
H 2.106 -0.251 -3.099
C -2.666 1.687 1.735
H -2.623 1.074 -0.453
H -0.543 2.232 0.284
H 0.136 -0.595 1.177
C 1.716 -1.011 -1.103
H 1.437 -2.284 0.652
C 1.900 -1.197 -2.605
H 2.208 -3.076 -0.717
H -0.340 -0.410 -1.265
H -3.453 1.281 2.365
H 2.725 -1.880 -2.806
H -2.938 2.697 1.431
H -2.310 -0.218 0.724
C 0.590 -0.029 -0.827
H -1.067 0.776 2.917
C -0.755 1.309 0.825
F 0.875 1.163 -1.509
C 0.373 0.319 0.629

Rotational constants (GHz): 2.755, 0.621, 0.576

### CS(=O)(=O)CSSCC(=O)O, C4H8O4S3

19
CS(=O)(=O)CSSCC(=O)O
H 1.715 -0.565 -0.324
H -1.565 0.699 -1.535
O 0.169 -1.887 -1.566
H 2.499 0.527 0.858
S 1.056 1.728 -0.664
C 1.579 0.303 0.320
H -1.943 -2.727 -1.336
O 0.919 -1.282 2.268
C 0.241 1.210 2.594
H 1.201 1.376 3.073
H -1.478 0.163 -3.215
C -0.964 0.145 -2.253
O -2.068 -1.837 -1.688
O -0.912 -0.344 0.872
S 0.357 -0.192 1.528
S 0.631 0.948 -2.487
C -0.848 -1.291 -1.792
H -0.513 0.953 3.334
H -0.077 2.073 2.014

Rotational constants (GHz): 0.994, 0.637, 0.460

### Nc1[nH]c(C(F)F)cc1S, C5H6F2N2S

16
Nc1[nH]c(C(F)F)cc1S
N -1.714 0.084 -1.876
C 0.286 0.663 1.092
H 2.537 -0.787 1.792
H -2.145 -0.817 -2.018
C -0.878 0.125 -0.767
F 1.626 -2.503 1.334
H 0.416 -1.447 -1.292
H -2.427 0.796 -1.798
N 0.141 -0.760 -0.613
C -0.826 1.029 0.276
C 0.863 -0.437 0.520
H -1.376 3.293 -0.084
S -2.008 2.291 0.543
C 2.010 -1.246 0.959
H 0.600 1.149 1.999
F 2.894 -1.433 -0.067

Rotational constants (GHz): 2.446, 0.597, 0.525

### CC(C)(C)[C@]1([C@H](O)c2ccccc2)CNCC[C@H](O)C1, C17H27NO2

47
CC(C)(C)[C@]1([C@H](O)c2ccccc2)CNCC[C@H](O)C1
H -2.734 1.724 0.819
C 0.346 -1.461 0.322
H -1.169 -2.550 -2.210
C 0.608 0.948 -0.458
C -0.118 -0.459 3.974
H -1.172 3.573 0.925
H -0.288 1.000 -3.148
H 0.467 -3.044 -1.807
C 1.147 0.018 4.299
C -0.118 -2.356 -2.413
H -0.907 -0.445 4.713
N -2.168 1.042 -1.110
C 1.901 -0.528 2.076
C -0.121 -0.387 -0.717
H -1.899 -0.284 0.505
O -0.643 -2.488 0.360
H 2.011 -1.237 -3.375
C 1.774 -0.770 -2.418
C -0.439 -0.071 -3.260
C -0.377 -0.953 2.700
H 2.102 0.266 -2.469
H 1.771 2.178 1.552
H 0.626 1.528 -1.381
H -0.346 -3.152 0.986
H 1.287 -1.877 -0.052
C -2.321 2.107 -0.128
H 1.345 0.407 5.287
H -0.298 1.320 1.492
O 1.144 2.733 1.081
H 3.158 0.306 3.603
H -2.150 -1.044 -1.044
H -0.043 -0.377 -4.230
C 0.262 -0.890 -2.169
C 0.082 1.886 0.639
H -3.035 2.829 -0.524
C -1.011 2.818 0.154
H -3.065 0.857 -1.533
H 0.072 -2.590 -3.462
C 2.162 -0.030 3.349
H -0.665 3.328 -0.747
H 1.652 0.734 -0.224
H 2.367 -1.278 -1.656
H 2.701 -0.581 1.348
H -1.361 -1.324 2.452
H -1.513 -0.250 -3.268
C -1.646 -0.210 -0.559
C 0.622 -0.965 1.726

Rotational constants (GHz): 0.478, 0.304, 0.253